# Geometry (calculated, gas phase, Å, at the energy minimum)

16
C6H5F3O2
H -1.3808 -0.4732 1.2669
C 0.2557 0.4249 -2.7110
C 0.4622 0.6127 2.7784
O 0.4128 0.5539 1.4410
F -0.7483 0.7507 3.3286
C -0.3217 -0.4538 -0.5699
H 0.0862 0.2422 -4.9678
O -1.0411 -1.4658 -1.0995
C 0.1535 0.3106 -3.9105
F 1.0050 -0.4831 3.3184
H -1.0031 -1.3889 -2.0619
C 0.3193 0.4769 -1.2926
C -0.3493 -0.5327 0.9183
F 1.1966 1.6537 3.1173
H 0.8751 1.2545 -0.7967
H 0.0778 -1.4826 1.2411
SMILES: C#C/C=C(\O)COC(F)(F)F

18
C6H8O3S
H 1.1672 -0.5015 1.7625
H -1.5120 -1.4986 -0.0059
S -1.1259 0.0381 1.7383
H 0.8268 1.2416 1.6831
C 0.8377 1.3379 -0.9914
H 0.6697 2.3110 -0.5585
C 1.0511 1.2048 -2.3887
C 0.8206 0.2446 -0.2095
O -1.9066 1.0408 1.0779
O -1.1292 -0.0547 3.1684
C 0.5875 0.2688 1.2572
H 1.4031 0.8637 -4.6064
O 0.9976 -1.0120 -0.6859
C -1.5691 -1.5354 1.0771
H 1.1400 -0.9527 -1.6407
H -0.9061 -2.2939 1.4826
H -2.5917 -1.7054 1.4062
C 1.2393 1.0027 -3.5663
SMILES: C#C/C=C(\O)CS(C)(=O)=O

22
C11H9FO
H 0.8533 0.7958 -3.8721
H -1.5604 2.7500 1.1803
H -0.6505 -2.7112 -1.9655
C 0.8833 0.7187 0.8183
F -0.1740 -1.5444 -4.2158
C -0.2184 -1.7259 -1.8748
C 0.6183 0.1144 -0.5405
C 0.0818 -0.9997 -3.0133
C -1.0798 0.7169 2.4023
H -0.1757 -2.4838 4.0014
C 0.6362 0.2644 -2.9578
C -0.3642 1.2842 1.4152
H -1.9829 1.2010 2.7552
C 0.0531 -1.1574 -0.6367
H 1.3322 1.8067 -1.6452
H 1.2822 -0.0353 1.4937
C -0.4319 -1.5645 3.5371
H 1.6134 1.5239 0.7300
C 0.9014 0.8165 -1.7085
H -0.1785 -1.7061 0.2673
O -0.7220 2.4500 0.8192
C -0.7167 -0.5143 3.0102
SMILES: C#C/C=C(/O)Cc1ccc(F)cc1

22
C11H9FO
C -1.8754 -0.6609 -2.5949
C 0.8433 -0.8957 1.4352
H 0.1218 -0.4450 -3.6559
C 0.3278 -0.1694 -1.7969
C -0.0725 1.5338 2.4345
O 0.8422 -0.2391 -3.0455
F -0.5759 0.4603 4.4598
H -3.2163 -1.1235 -4.3686
H 2.1606 -0.6186 -0.8718
H 0.4517 2.3343 0.5204
C 1.3873 0.1479 -0.7878
C 0.3497 -0.8319 2.7331
C 0.4245 1.4473 1.1392
H -1.3405 -0.3006 -0.5217
C -2.5740 -0.9063 -3.5519
H 1.8561 1.0873 -1.0883
H 1.1974 -1.8417 1.0476
C 0.8867 0.2373 0.6246
H 0.3135 -1.7016 3.3717
H -0.4304 2.4658 2.8456
C -0.9774 -0.3666 -1.5345
C -0.1002 0.3869 3.2061
SMILES: C#C/C=C(\O)Cc1ccc(F)cc1

26
C12H12O2
H -0.0643 1.7442 -5.9134
C -0.9817 -0.3006 0.3005
C -0.0273 -1.2743 0.5585
C -0.2904 1.0581 -3.7598
H -1.6469 1.6699 0.8365
C -2.0358 -0.5065 -0.7482
H 1.6994 -1.8631 1.6808
H 3.5898 -0.1485 4.1796
C -0.1878 1.4163 -4.9114
H 0.2635 0.7326 -1.6845
H -2.9701 -0.0233 -0.4529
H 0.1291 2.0301 2.5245
H -2.2646 -1.5690 -0.8575
H 3.5220 -0.7994 2.5279
C 1.0297 0.1183 2.2106
C 0.9781 -1.0801 1.5063
C 0.0753 1.1076 1.9645
H 2.4812 -1.4845 3.8006
O 1.9618 0.4174 3.1538
H -2.3827 0.1833 -3.8455
O -2.6710 -0.1685 -2.9928
H -0.0581 -2.2084 0.0122
C -1.6698 0.0178 -2.1022
C 2.9387 -0.5692 3.4211
C -0.5039 0.6049 -2.4307
C -0.9141 0.8949 1.0215
SMILES: C#C/C=C(\O)Cc1ccc(OC)cc1

13
C6H5NO
C 1.6203 -1.1741 -2.0579
H 1.7516 -1.7297 -2.9530
N -3.5069 0.3541 0.9648
C 1.3013 0.2131 0.1904
C -1.1870 -0.1220 -0.0558
H 1.8388 -0.2675 1.0099
H -1.1419 1.1788 2.0021
C -0.1284 0.3717 0.6092
O -0.2151 1.0818 1.7479
H -1.0553 -0.6843 -0.9640
C 1.4807 -0.5448 -1.0413
C -2.4888 0.1119 0.4631
H 1.7306 1.2110 0.0845
SMILES: C#CC/C(O)=C/C#N